Bond dissociation enthalpies (calculated, isolated molecules, 298.15 K, ±0.5 kcal/mol):

C#CCC(=O)N(C)CC(N)=O

bond	radicals formed	bond dissociation enthalpy (kcal/mol)
C-H	[C]#CCC(=O)N(C)CC(N)=O + hydrogen atom, [H]	133.7
C-C	[C]#C + [CH2]C(=O)N(C)CC(N)=O	120.1
N-H	C#CCC(=O)N(C)CC([NH])=O + hydrogen atom, [H]	115.4
C-N	C#CCC(=O)N(C)C[C]=O + amino radical, [NH2]	101.2
C-H	C#CCC(=O)N([CH2])CC(N)=O + hydrogen atom, [H]	93.8
C-H	C#CCC(=O)N(C)[CH]C(N)=O + hydrogen atom, [H]	93.4
C-N	C#CC[C]=O + C[N]CC(N)=O	91.3
C-N	C#CCC(=O)[N]CC(N)=O + methyl radical, [CH3]	91.2
C-N	C#CCC(=O)[N]C + [CH2]C(N)=O	88.6
C-H	C#C[CH]C(=O)N(C)CC(N)=O + hydrogen atom, [H]	87.2
C-C	C#CCC(=O)N([CH2])C + N[C]=O	82.7
C-C	C#C[CH2] + CN([C]=O)CC(N)=O	75.1

C#CCC(=O)N(C)CC=O

bond	radicals formed	bond dissociation enthalpy (kcal/mol)
C-H	[C]#CCC(=O)N(C)CC=O + hydrogen atom, [H]	133.5
C-C	[C]#C + [CH2]C(=O)N(C)CC=O	120.5
C-H	C#CCC(=O)N([CH2])CC=O + hydrogen atom, [H]	94.4
C-N	C#CC[C]=O + C[N]CC=O	92.4
C-N	C#CCC(=O)[N]CC=O + methyl radical, [CH3]	90.9
C-H	C#CCC(=O)N(C)C[C]=O + hydrogen atom, [H]	89.5
C-H	C#C[CH]C(=O)N(C)CC=O + hydrogen atom, [H]	87.9
C-H	C#CCC(=O)N(C)[CH]C=O + hydrogen atom, [H]	83.7
C-N	C#CCC(=O)[N]C + [CH2]C=O	82.6
C-C	C#CCC(=O)N([CH2])C + formyl radical, [CH]=O	76.6
C-C	C#C[CH2] + CN([C]=O)CC=O	74.4

C#CCC(=O)N(C)CCC

bond	radicals formed	bond dissociation enthalpy (kcal/mol)
C-H	[C]#CCC(=O)N(C)CCC + hydrogen atom, [H]	133.5
C-C	[C]#C + [CH2]C(=O)N(C)CCC	120.9
C-H	C#CCC(=O)N(C)CC[CH2] + hydrogen atom, [H]	101.6
C-H	C#CCC(=O)N(C)C[CH]C + hydrogen atom, [H]	98.6
C-H	C#CCC(=O)N(C)[CH]CC + hydrogen atom, [H]	93.9
C-H	C#CCC(=O)N([CH2])CCC + hydrogen atom, [H]	92.4
C-N	C#CC[C]=O + CCC[N]C	91.9
C-C	C#CCC(=O)N(C)C[CH2] + methyl radical, [CH3]	90.7
C-N	C#CCC(=O)[N]C + [CH2]CC	90.4
C-N	C#CCC(=O)[N]CCC + methyl radical, [CH3]	88.8
C-H	C#C[CH]C(=O)N(C)CCC + hydrogen atom, [H]	87.9
C-C	C#CCC(=O)N([CH2])C + ethyl radical, [CH2]C	83.0
C-C	C#C[CH2] + CCCN(C)[C]=O	73.1